Relaxed molecules, computed positions (Å). Atoms in the order of the SMILES, hydrogens last

atom x y z
C1 -0.988 1.673 0.345
N2 -1.540 0.335 0.182
C3 -2.981 0.361 0.373
C4 -0.913 -0.587 1.113
C5 0.495 -0.981 0.698
O6 1.327 -1.356 1.510
N7 0.721 -0.928 -0.632
C8 2.035 -1.182 -1.171
C9 2.962 -0.004 -0.993
F10 2.463 1.083 -1.705
H11 -1.435 2.343 -0.387
H12 -1.180 2.073 1.351
H13 0.088 1.657 0.178
H14 -3.392 -0.633 0.206
H15 -3.260 0.691 1.384
H16 -3.429 1.046 -0.345
H17 -1.500 -1.507 1.151
H18 -0.853 -0.190 2.135
H19 0.005 -0.488 -1.186
H20 1.939 -1.419 -2.229
H21 2.464 -2.040 -0.654
H22 3.956 -0.227 -1.380
H23 3.024 0.283 0.055

Bonds of each atom but hydrogen, with their lengths:
C1: N2 1.457, H11 1.088, H12 1.099, H13 1.089
N2: C1 1.457, C3 1.454, C4 1.453
C3: N2 1.454, H14 1.089, H15 1.099, H16 1.089
C4: N2 1.453, C5 1.520, H17 1.092, H18 1.098
C5: C4 1.520, O6 1.222, N7 1.350
O6: C5 1.222
N7: C5 1.350, C8 1.443, H19 1.007
C8: N7 1.443, C9 1.510, H20 1.088, H21 1.090
C9: C8 1.510, F10 1.392, H22 1.090, H23 1.088
F10: C9 1.392

Double bond: C5=O6

SMILES: CN(C)CC(=O)NCCF

atom x y z
C1 -4.193 1.094 0.398
C2 -3.694 0.856 1.613
C3 -3.104 -0.450 2.036
S4 -1.424 -0.242 2.700
C5 -0.547 0.124 1.230
C6 0.684 -0.352 0.997
C7 1.528 -0.012 -0.149
C8 2.667 -0.772 -0.402
C9 3.495 -0.518 -1.494
C10 3.182 0.525 -2.357
O11 3.912 0.869 -3.449
C12 5.072 0.102 -3.710
C13 2.050 1.308 -2.113
C14 1.242 1.046 -1.027
B15 -4.004 -1.240 3.100
O16 -3.482 -2.145 3.962
O17 -5.349 -1.066 3.130
H18 -4.171 0.337 -0.376
H19 -4.631 2.050 0.149
H20 -3.714 1.636 2.366
H21 -3.023 -1.111 1.166
H22 -1.042 0.808 0.551
H23 1.104 -1.061 1.703
H24 2.915 -1.588 0.264
H25 4.365 -1.136 -1.653
H26 4.820 -0.945 -3.892
H27 5.516 0.527 -4.603
H28 5.781 0.167 -2.884
H29 1.832 2.125 -2.787
H30 0.385 1.680 -0.848
H31 -2.526 -2.208 3.886
H32 -5.643 -0.409 2.497

Bonds of each atom but hydrogen, with their lengths:
C1: C2 1.335, H18 1.083, H19 1.081
C2: C1 1.335, C3 1.494, H20 1.084
C3: C2 1.494, S4 1.818, B15 1.602, H21 1.096
S4: C3 1.818, C5 1.750
C5: S4 1.750, C6 1.340, H22 1.083
C6: C5 1.340, C7 1.463, H23 1.085
C7: C6 1.463, C8 1.392, C14 1.404
C8: C7 1.392, C9 1.394, H24 1.082
C9: C8 1.394, C10 1.389, H25 1.079
C10: C9 1.389, O11 1.358, C13 1.398
O11: C10 1.358, C12 1.415
C12: O11 1.415, H26 1.092, H27 1.084, H28 1.090
C13: C10 1.398, C14 1.379, H29 1.081
C14: C7 1.404, C13 1.379, H30 1.081
B15: C3 1.602, O16 1.354, O17 1.357
O16: B15 1.354, H31 0.961
O17: B15 1.357, H32 0.959

Double bonds: C1=C2, C5=C6
Aromatic bonds: C7:C8, C7:C14, C8:C9, C9:C10, C10:C13, C13:C14

SMILES: C=C[C@@H](S/C=C/c1ccc(OC)cc1)B(O)O

atom x y z
C1 -0.636 -0.609 -1.309
C2 0.204 0.478 -0.658
C3 -0.252 0.809 0.754
N4 -0.165 -0.345 1.674
N5 0.982 -0.758 1.845
N6 1.993 -1.223 2.075
H7 -1.679 -0.300 -1.380
H8 -0.281 -0.829 -2.314
H9 -0.601 -1.530 -0.729
H10 0.159 1.396 -1.248
H11 1.255 0.179 -0.632
H12 0.322 1.644 1.163
H13 -1.304 1.089 0.760

Bonds of each atom but hydrogen, with their lengths:
C1: C2 1.520, H7 1.090, H8 1.088, H9 1.089
C2: C1 1.520, C3 1.520, H10 1.092, H11 1.093
C3: C2 1.520, N4 1.478, H12 1.093, H13 1.089
N4: C3 1.478, N5 1.231
N5: N4 1.231, N6 1.136
N6: N5 1.136

Double bonds: N4=N5, N5=N6

SMILES: CCCN=[N+]=[N-]

atom x y z
C1 0.923 -0.714 1.697
N2 0.527 -0.078 0.449
C3 1.331 -0.597 -0.653
C4 -0.900 -0.228 0.211
C5 -1.445 0.989 -0.551
O6 -0.929 2.166 0.005
C7 -1.164 0.910 -2.005
N8 -0.957 0.830 -3.139
H9 1.984 -0.542 1.867
H10 0.749 -1.799 1.684
H11 0.366 -0.280 2.525
H12 2.381 -0.398 -0.451
H13 1.198 -1.681 -0.774
H14 1.064 -0.111 -1.586
H15 -1.151 -1.159 -0.312
H16 -1.405 -0.232 1.176
H17 -2.531 1.011 -0.448
H18 -0.040 1.914 0.304

Bonds of each atom but hydrogen, with their lengths:
C1: N2 1.456, H9 1.088, H10 1.099, H11 1.088
N2: C1 1.456, C3 1.460, C4 1.454
C3: N2 1.460, H12 1.088, H13 1.099, H14 1.085
C4: N2 1.454, C5 1.536, H15 1.097, H16 1.089
C5: C4 1.536, O6 1.400, C7 1.483, H17 1.091
O6: C5 1.400, H18 0.971
C7: C5 1.483, N8 1.156
N8: C7 1.156

Triple bond: C7#N8

SMILES: CN(C)C[C@@H](O)C#N

atom x y z
C1 -2.039 0.694 -1.207
S2 -2.818 1.107 0.360
C3 -1.352 1.257 1.385
S4 -0.439 -0.284 1.627
C5 0.941 0.006 0.564
O6 1.116 1.015 -0.080
C7 1.898 -1.162 0.502
C8 2.050 -1.628 -0.931
O9 2.038 -2.789 -1.249
H10 -2.839 0.605 -1.938
H11 -1.347 1.475 -1.514
H12 -1.518 -0.259 -1.135
H13 -1.682 1.597 2.363
H14 -0.648 1.973 0.963
H15 2.871 -0.788 0.832
H16 1.594 -1.995 1.131
H17 2.176 -0.824 -1.674

Bonds of each atom but hydrogen, with their lengths:
C1: S2 1.798, H10 1.087, H11 1.088, H12 1.089
S2: C1 1.798, C3 1.795
C3: S2 1.795, S4 1.807, H13 1.087, H14 1.089
S4: C3 1.807, C5 1.766
C5: S4 1.766, O6 1.210, C7 1.511
O6: C5 1.210
C7: C5 1.511, C8 1.515, H15 1.093, H16 1.087
C8: C7 1.515, O9 1.204, H17 1.102
O9: C8 1.204

Double bonds: C5=O6, C8=O9

SMILES: CSCSC(=O)CC=O

atom x y z
C1 1.807 -0.847 1.766
O2 1.285 -0.223 0.614
C3 0.323 -1.029 -0.027
C4 -0.210 -0.266 -1.221
C5 -0.906 1.015 -0.800
S6 -1.469 1.896 -2.270
N7 -2.150 0.651 -0.053
O8 -2.331 1.341 0.921
H9 2.540 -0.171 2.195
H10 1.019 -1.039 2.499
H11 2.293 -1.794 1.514
H12 -0.487 -1.279 0.669
H13 0.777 -1.970 -0.358
H14 -0.917 -0.893 -1.767
H15 0.614 -0.019 -1.889
H16 -0.281 1.646 -0.172
H17 -1.905 2.981 -1.620

Bonds of each atom but hydrogen, with their lengths:
C1: O2 1.410, H9 1.085, H10 1.093, H11 1.094
O2: C1 1.410, C3 1.409
C3: O2 1.409, C4 1.514, H12 1.097, H13 1.096
C4: C3 1.514, C5 1.517, H14 1.091, H15 1.089
C5: C4 1.517, S6 1.804, N7 1.496, H16 1.088
S6: C5 1.804, H17 1.338
N7: C5 1.496, O8 1.207
O8: N7 1.207

Double bond: N7=O8

SMILES: COCC[C@@H](S)N=O